# Calculated conformers (gas phase, atoms numbered as in the SMILES, hydrogens last, ±0.1 kcal/mol)

## CN[C@@H](O)c1n[nH]cc1C(=O)[C@@](O)(S)C(=O)O

{"conformer": "1", "shape": "C1-N2-C3-O4 57°; N2-C3-O4-H23 67°; N2-C3-C5-N6 116°; C8-C9-C10-O11 148°; C9-C10-C12-O13 46°; hydrogen bond O4-H···O11 1.87 Å; hydrogen bond O13-H···O16 1.98 Å; hydrogen bond O17-H···N2 1.86 Å", "relative_energy_kcal_per_mol": 0.00}
{"conformer": "2", "shape": "C1-N2-C3-O4 61°; N2-C3-O4-H23 63°; N2-C3-C5-N6 112°; C8-C9-C10-O11 168°; C9-C10-C12-O13 43°; hydrogen bond O4-H···O11 2.01 Å; hydrogen bond O13-H···O16 2.03 Å", "relative_energy_kcal_per_mol": 0.89}
{"conformer": "3", "shape": "C1-N2-C3-O4 66°; N2-C3-O4-H23 -166°; N2-C3-C5-N6 123°; C8-C9-C10-O11 -171°; C9-C10-C12-O13 -34°; hydrogen bond N2-H···O11 2.07 Å; hydrogen bond O13-H···O16 1.95 Å; hydrogen bond O17-H···O11 1.71 Å", "relative_energy_kcal_per_mol": 0.95}
{"conformer": "4", "shape": "C1-N2-C3-O4 65°; N2-C3-O4-H23 -167°; N2-C3-C5-N6 123°; C8-C9-C10-O11 -169°; C9-C10-C12-O13 171°; hydrogen bond N2-H···O11 2.08 Å; hydrogen bond O13-H···O11 1.80 Å; hydrogen bond O17-H···O13 1.88 Å", "relative_energy_kcal_per_mol": 1.32}
{"conformer": "5", "shape": "C1-N2-C3-O4 -55°; N2-C3-O4-H23 101°; N2-C3-C5-N6 -110°; C8-C9-C10-O11 -165°; C9-C10-C12-O13 168°; hydrogen bond O4-H···N6 2.13 Å; hydrogen bond O13-H···O11 1.92 Å", "relative_energy_kcal_per_mol": 2.60}

## CN[C@@H](O)c1n[nH]cc1C(=O)[C@](O)(S)C(=O)O

{"conformer": "1", "shape": "C1-N2-C3-O4 168°; N2-C3-O4-H23 59°; N2-C3-C5-N6 112°; C8-C9-C10-O11 168°; C9-C10-C12-O13 38°; hydrogen bond O4-H···O11 1.91 Å; hydrogen bond O13-H···O16 1.96 Å; hydrogen bond O17-H···O11 1.71 Å", "relative_energy_kcal_per_mol": 0.00}
{"conformer": "2", "shape": "C1-N2-C3-O4 -60°; N2-C3-O4-H23 141°; N2-C3-C5-N6 -146°; C8-C9-C10-O11 43°; C9-C10-C12-O13 -37°; hydrogen bond O4-H···N6 2.05 Å; hydrogen bond O13-H···N2 1.72 Å; hydrogen bond O17-H···O13 1.89 Å", "relative_energy_kcal_per_mol": 1.92}
{"conformer": "3", "shape": "C1-N2-C3-O4 173°; N2-C3-O4-H23 67°; N2-C3-C5-N6 -83°; C8-C9-C10-O11 -175°; C9-C10-C12-O13 33°; hydrogen bond O13-H···O16 1.96 Å; hydrogen bond O17-H···O11 1.70 Å", "relative_energy_kcal_per_mol": 2.44}
{"conformer": "4", "shape": "C1-N2-C3-O4 63°; N2-C3-O4-H23 96°; N2-C3-C5-N6 -105°; C8-C9-C10-O11 -159°; C9-C10-C12-O13 -36°; hydrogen bond O4-H···N6 2.14 Å; hydrogen bond O13-H···O16 1.99 Å", "relative_energy_kcal_per_mol": 3.39}
{"conformer": "5", "shape": "C1-N2-C3-O4 62°; N2-C3-O4-H23 87°; N2-C3-C5-N6 -91°; C8-C9-C10-O11 26°; C9-C10-C12-O13 21°; hydrogen bond O4-H···N6 2.19 Å; hydrogen bond O13-H···O16 1.95 Å; hydrogen bond O17-H···O11 1.72 Å", "relative_energy_kcal_per_mol": 3.66}

## CN[C@@H](OC(F)(F)F)N1CCC[C@@]1(N[C@@H]1CCCN1)C(=O)SC

{"conformer": "1", "shape": "C1-N2-C3-O4 65°; N2-C3-O4-C5 -134°; C3-O4-C5-F6 66°; N2-C3-N9-C10 154°; C12-C13-N14-C15 -50°; hydrogen bond N14-H···N2 2.28 Å", "relative_energy_kcal_per_mol": 0.00}
{"conformer": "2", "shape": "C1-N2-C3-O4 -53°; N2-C3-O4-C5 -74°; C3-O4-C5-F6 -47°; N2-C3-N9-C10 55°; C12-C13-N14-C15 53°; hydrogen bond N14-H···O4 2.14 Å", "relative_energy_kcal_per_mol": 1.98}
{"conformer": "3", "shape": "C1-N2-C3-O4 67°; N2-C3-O4-C5 -121°; C3-O4-C5-F6 -57°; N2-C3-N9-C10 -146°; C12-C13-N14-C15 47°", "relative_energy_kcal_per_mol": 2.14}
{"conformer": "4", "shape": "C1-N2-C3-O4 172°; N2-C3-O4-C5 -92°; C3-O4-C5-F6 -57°; N2-C3-N9-C10 -59°; C12-C13-N14-C15 74°", "relative_energy_kcal_per_mol": 2.77}
{"conformer": "5", "shape": "C1-N2-C3-O4 70°; N2-C3-O4-C5 -119°; C3-O4-C5-F6 50°; N2-C3-N9-C10 -67°; C12-C13-N14-C15 -177°", "relative_energy_kcal_per_mol": 5.63}